Bond lengths and angles, computed (isolated molecules, atoms numbered as in the SMILES, hydrogens last)

**C=CCCC(=O)/C=C(/O)SC**

bond,length (Å)
C1=C2,1.332
C2-C3,1.496
C3-C4,1.521
C4-C5,1.516
C5=O6,1.220
C5-C7,1.463
C7=C8,1.350
C8-O9,1.357
C8-S10,1.750
S10-C11,1.802

angle,value (degrees)
C1-C2-C3,124.6
C2-C3-C4,111.5
C3-C4-C5,113.3
C4-C5-O6,121.1
C4-C5-C7,114.5
O6-C5-C7,124.4
C5-C7-C8,126.9
C7-C8-O9,117.5
C7-C8-S10,130.0
O9-C8-S10,112.5
C8-S10-C11,104.2

**O=[N+]([O-])[C@@H]1Oc2ccccc2C[C@@H]1/C=C\c1cnsn1**

bond,length (Å)
O1=N2,1.216
N2-O3,1.222
N2-C4,1.530
C4-O5,1.378
O5-C6,1.381
C6:C7,1.389
C7:C8,1.386
C8:C9,1.393
C9:C10,1.387
C10:C11,1.395
C11-C12,1.502
C12-C13,1.524
C13-C14,1.498
C14=C15,1.340
C15-C16,1.458
C16:C17,1.426
C17:N18,1.319
N18:S19,1.626
S19:N20,1.623
C13-C4,1.530
N20:C16,1.332
C11:C6,1.391

angle,value (degrees)
O1-N2-O3,126.1
O1-N2-C4,118.3
O3-N2-C4,115.5
N2-C4-O5,109.5
N2-C4-C13,108.7
O5-C4-C13,113.6
C4-O5-C6,118.4
O5-C6-C7,115.4
O5-C6-C11,123.0
C7-C6-C11,121.6
C6-C7-C8,119.4
C7-C8-C9,120.1
C8-C9-C10,119.5
C9-C10-C11,121.4

**O=[N+]([O-])[C@@H]1Oc2ccccc2C[C@H]1/C=C\c1cnsn1**

bond,length (Å)
O1=N2,1.215
N2-O3,1.221
N2-C4,1.534
C4-O5,1.378
O5-C6,1.381
C6:C7,1.390
C7:C8,1.386
C8:C9,1.393
C9:C10,1.387
C10:C11,1.395
C11-C12,1.504
C12-C13,1.527
C13-C14,1.503
C14=C15,1.340
C15-C16,1.459
C16:C17,1.425
C17:N18,1.319
N18:S19,1.627
S19:N20,1.622
C13-C4,1.527
N20:C16,1.331
C11:C6,1.392

angle,value (degrees)
O1-N2-O3,126.2
O1-N2-C4,118.5
O3-N2-C4,115.2
N2-C4-O5,109.7
N2-C4-C13,107.5
O5-C4-C13,114.4
C4-O5-C6,117.8
O5-C6-C7,115.5
O5-C6-C11,122.9
C7-C6-C11,121.6
C6-C7-C8,119.5
C7-C8-C9,120.1
C8-C9-C10,119.5
C9-C10-C11,121.4

**F/C=C\OCCF**

bond,length (Å)
F1-C2,1.349
C2=C3,1.332
C3-O4,1.349
O4-C5,1.423
C5-C6,1.499
C6-F7,1.383

angle,value (degrees)
F1-C2-C3,124.6
C2-C3-O4,131.1
C3-O4-C5,117.8
O4-C5-C6,107.5
C5-C6-F7,110.4